Enthalpies of homolysis (calculated, isolated molecules, 298.15 K, ±0.6 kcal/mol)

C=CC(OC=CCO)OC(C)=O

| bond | radicals formed | enthalpy of homolysis (kcal/mol) |
| --- | --- | --- |
| C-H | [CH]=CC(OC=CCO)OC(C)=O + hydrogen atom, [H] | 112.2 |
| C-H | C=[C]C(OC=CCO)OC(C)=O + hydrogen atom, [H] | 111.7 |
| C-H | C=CC(OC=[C]CO)OC(C)=O + hydrogen atom, [H] | 111.1 |
| C-H | C=CC(O[C]=CCO)OC(C)=O + hydrogen atom, [H] | 109.2 |
| O-H | C=CC(OC=CC[O])OC(C)=O + hydrogen atom, [H] | 105.8 |
| C-C | vinyl radical, [CH]=C + CC(=O)O[CH]OC=CCO | 101.7 |
| C-C | [CH]=COC(C=C)OC(C)=O + [CH2]O | 100.0 |
| C-O | C=CC([O])OC(C)=O + [CH]=CCO | 100.0 |
| C-O | C=CC([O])OC=CCO + acetyl radical, C[C]=O | 99.0 |
| C-H | [CH2]C(=O)OC(C=C)OC=CCO + hydrogen atom, [H] | 98.7 |
| C-C | C=CC(O[C]=O)OC=CCO + methyl radical, [CH3] | 94.6 |
| C-H | C=C[C](OC=CCO)OC(C)=O + hydrogen atom, [H] | 88.8 |
| C-H | C=CC(OC=C[CH]O)OC(C)=O + hydrogen atom, [H] | 78.6 |
| C-O | [CH2]C=COC(C=C)OC(C)=O + hydroxyl radical, [OH] | 78.4 |
| C-O | C=C[CH]OC=CCO + CC([O])=O | 75.9 |
| C-O | C=C[CH]OC(C)=O + [O]C=CCO | 51.9 |

C=Cc1ccnc(-c2ccccc2)n1

| bond | radicals formed | enthalpy of homolysis (kcal/mol) |
| --- | --- | --- |
| C-C | C=Cc1ccn[c]n1 + phenyl radical, [c]1ccccc1 | 117.2 |
| C-H | C=Cc1[c]cnc(-c2ccccc2)n1 + hydrogen atom, [H] | 114.5 |
| C-H | C=Cc1ccnc(-c2[c]cccc2)n1 + hydrogen atom, [H] | 113.6 |
| C-H | C=Cc1ccnc(-c2cc[c]cc2)n1 + hydrogen atom, [H] | 112.7 |
| C-H | C=Cc1ccnc(-c2c[c]ccc2)n1 + hydrogen atom, [H] | 112.6 |
| C-C | vinyl radical, [CH]=C + [c]1ccnc(-c2ccccc2)n1 | 111.8 |
| C-H | [CH]=Cc1ccnc(-c2ccccc2)n1 + hydrogen atom, [H] | 111.6 |
| C-H | C=[C]c1ccnc(-c2ccccc2)n1 + hydrogen atom, [H] | 106.9 |
| C-H | C=Cc1c[c]nc(-c2ccccc2)n1 + hydrogen atom, [H] | 106.2 |

CCCNS(=O)(=O)CF

| bond | radicals formed | enthalpy of homolysis (kcal/mol) |
| --- | --- | --- |
| C-F | [CH2]S(=O)(=O)NCCC + fluorine atom, [F] | 109.2 |
| N-H | CCC[N]S(=O)(=O)CF + hydrogen atom, [H] | 101.5 |
| C-H | [CH2]CCNS(=O)(=O)CF + hydrogen atom, [H] | 101.2 |
| C-H | CCCNS(=O)(=O)[CH]F + hydrogen atom, [H] | 100.5 |
| C-H | C[CH]CNS(=O)(=O)CF + hydrogen atom, [H] | 99.3 |
| C-H | CC[CH]NS(=O)(=O)CF + hydrogen atom, [H] | 94.8 |
| C-N | [CH2]CC + [NH]S(=O)(=O)CF | 92.3 |
| C-C | methyl radical, [CH3] + [CH2]CNS(=O)(=O)CF | 90.4 |
| C-C | ethyl radical, [CH2]C + [CH2]NS(=O)(=O)CF | 84.8 |
| N-S | CCC[NH] + O=[S](=O)CF | 76.4 |
| C-S | CCCN[S](=O)=O + [CH2]F | 70.4 |

CC(=O)ON1CC(C2CC2)CC1=O

| bond | radicals formed | enthalpy of homolysis (kcal/mol) |
| --- | --- | --- |
| C-H | CC(=O)ON1CC(C2[CH]C2)CC1=O + hydrogen atom, [H] | 109.0 |
| C-H | CC(=O)ON1CC([C]2CC2)CC1=O + hydrogen atom, [H] | 107.1 |
| C-H | [CH2]C(=O)ON1CC(C2CC2)CC1=O + hydrogen atom, [H] | 99.0 |
| C-C | CC(=O)ON1C[CH]CC1=O + [CH]1CC1 | 98.2 |
| C-C | methyl radical, [CH3] + O=[C]ON1CC(C2CC2)CC1=O | 95.9 |
| C-H | CC(=O)ON1C[C](C2CC2)CC1=O + hydrogen atom, [H] | 95.8 |
| C-H | CC(=O)ON1CC(C2CC2)[CH]C1=O + hydrogen atom, [H] | 95.7 |
| C-H | CC(=O)ON1[CH]C(C2CC2)CC1=O + hydrogen atom, [H] | 95.7 |
| C-O | acetyl radical, C[C]=O + [O]N1CC(C2CC2)CC1=O | 70.4 |
| N-O | CC([O])=O + O=C1CC(C2CC2)C[N]1 | 60.3 |